# Reaction enthalpies from bond strengths, computed (gas phase, 298.15 K, bond dissociation enthalpies in kJ/mol, ±3 kJ/mol)

COCN(C)C=COc1ccccc1 + ammonia (N) -> CON + CN(C)C=COc1ccccc1
Broken: O-C in COCN(C)C=COc1ccccc1 339.4, N-H in ammonia (N) 448.6
Formed: O-N in CON 231.3, C-H in CN(C)C=COc1ccccc1 382.2
ΔH = 788.0 - 613.5 = 174.5 kJ/mol